Electron affinities of radicals, computed (gas phase, 298.15 K, ±0.019 eV)

radical: anion | electron affinity (eV)
C1[N]C2CCC2N1: C1[N-]C2CCC2N1 | 0.982